## Enthalpies of isomers, calculated (isolated molecules, 298.15 K, machine-learned potential, ±0.009 eV)

### C5H7F2NO2

isomer: enthalpy above the lowest of these (eV)
O=C(CC(F)F)/N=C\CO: 0.069
O=C(CC(F)F)/N=C/CO: 0.000

### C9H10O2S

CC(=O)O[C@H]1C[C@@H]1c1cccs1: 0.004
CC(=O)O[C@H]1C[C@H]1c1cccs1: 0.000

### C4H7FO

C/C=C\OCF: 0.000
C/C=C/OCF: 0.011

### C13H18N2O

CC(C)(C)CC(=O)/N=C/c1ccc(N)cc1: 0.000
CC(C)(C)CC(=O)/N=C\c1ccc(N)cc1: 0.113